Computed bond dissociation enthalpy by substituent (isolated molecules, 298.15 K, ±2 kJ/mol)

substituent,molecule,product,bond dissociation enthalpy (kJ/mol)
tert-butyl,CC(C)(C)CBc1ccncc1,CC(C)(C)C[B]c1ccncc1 + [H],430
4-aminophenyl,Nc1ccc(CBc2ccncc2)cc1,Nc1ccc(C[B]c2ccncc2)cc1 + [H],431
dihydroxyboryl,OB(O)CBc1ccncc1,OB(O)C[B]c1ccncc1 + [H],432
isopropenyl,C=C(C)CBc1ccncc1,C=C(C)C[B]c1ccncc1 + [H],437
chloromethyl,ClCCBc1ccncc1,ClCC[B]c1ccncc1 + [H],438
nitro,O=[N+]([O-])CBc1ccncc1,O=[N+]([O-])C[B]c1ccncc1 + [H],440

substituent,molecule,product,bond dissociation enthalpy (kJ/mol)
dimethylphosphino,CP(C)c1ccc([SiH3])[nH]1,CP(C)c1c[c]c([SiH3])[nH]1 + [H],494
trimethylsilyl,C[Si](C)(C)c1ccc([SiH3])[nH]1,C[Si](C)(C)c1c[c]c([SiH3])[nH]1 + [H],495
isopropyl,CC(C)c1ccc([SiH3])[nH]1,CC(C)c1c[c]c([SiH3])[nH]1 + [H],495
H,[SiH3]c1ccc[nH]1,[SiH3]c1[c]cc[nH]1 + [H],496
phenyl,[SiH3]c1ccc(-c2ccccc2)[nH]1,[SiH3]c1[c]cc(-c2ccccc2)[nH]1 + [H],496
hydroxymethyl,OCc1ccc([SiH3])[nH]1,OCc1c[c]c([SiH3])[nH]1 + [H],496
propynyl,CC#Cc1ccc([SiH3])[nH]1,CC#Cc1c[c]c([SiH3])[nH]1 + [H],496
4-aminophenyl,Nc1ccc(-c2ccc([SiH3])[nH]2)cc1,Nc1ccc(-c2c[c]c([SiH3])[nH]2)cc1 + [H],497

substituent,molecule,product,bond dissociation enthalpy (kJ/mol)
fluoromethyl,COC(N)(C#N)CCF,CO[C](N)CCF + [C]#N,462
carboxy,COC(N)(C#N)CC(=O)O,CO[C](N)CC(=O)O + [C]#N,464
isopropenyl,C=C(C)CC(N)(C#N)OC,C=C(C)C[C](N)OC + [C]#N,465
isopropyl,COC(N)(C#N)CC(C)C,CO[C](N)CC(C)C + [C]#N,465
amino,COC(N)(C#N)CN,CO[C](N)CN + [C]#N,469
H,COC(C)(N)C#N,CO[C](C)N + [C]#N,469
ethyl,CCCC(N)(C#N)OC,CCC[C](N)OC + [C]#N,472